Computed conformers of CC#C[C@@H]1N[C@@H]1c1ccc(OC)cc1 (isolated molecules, atoms numbered as in the SMILES, hydrogens last, ±0.4 kJ/mol)

conformer,shape,energy above the lowest (kJ/mol)
1,N5-C6-C7-C8 171°; C9-C10-O11-C12 -179°,0.0
2,N5-C6-C7-C8 -141°; C9-C10-O11-C12 -180°,2.3
3,N5-C6-C7-C8 40°; C9-C10-O11-C12 0°,2.3
4,N5-C6-C7-C8 43°; C9-C10-O11-C12 -180°,2.9